Bonds broken and formed (computed, gas phase, 298.15 K, bond dissociation enthalpies in kJ/mol, ±1.9 kJ/mol)

CC(C)(N)CCO + ammonia (N) -> NCO + CC(C)(C)N; broken C-C in CC(C)(N)CCO 372.1, N-H in ammonia (N) 448.6; formed C-N in NCO 368.7, C-H in CC(C)(C)N 425.5; ΔH 820.7 - 794.2 = 26.5 kJ/mol